Enthalpies of isomers (computed, gas phase, 298.15 K)

C17H29N5 (±0.3 kcal/mol)

isomer: enthalpy above the lowest of these (kcal/mol)
CN(c1nccnn1)[C@H]1CC[C@@H]2CCCCC[C@H]2CC[C@H]1N: 3.6
CN(c1nccnn1)[C@H]1CC[C@H]2CCCCC[C@@H]2CC[C@H]1N: 1.9
CN(c1nccnn1)[C@H]1CC[C@H]2CCCCC[C@H]2CC[C@H]1N: 1.3
CN(c1nccnn1)[C@H]1CC[C@H]2CCCCC[C@H]2CC[C@@H]1N: 0.0

C5H8N2O2S (±0.5 kcal/mol)

CC#CNC(=O)N[S@](C)=O: 39.0
Cn1ccnc1S(C)(=O)=O: 10.7
Cc1ccc(S(N)(=O)=O)[nH]1: 0.0

C10H15NO3 (±0.2 kcal/mol)

COC[C@H]1C(=O)NC(=O)[C@H]1C1CCC1: 1.4
COC[C@H]1C(=O)NC(=O)[C@@H]1C1CCC1: 0.0

C10H14BrN3O2 (±0.3 kcal/mol)

O=C[C@H]1CC[C@H](Cc2nonc2Br)CCN1: 0.3
O=C[C@H]1CC[C@@H](Cc2nonc2Br)CCN1: 0.0

C7H8FNO2Si (±0.5 kcal/mol)

O=[N+]([O-])c1ccc(C[SiH2]F)cc1: 40.2
O=C(O)N([SiH3])c1ccc(F)cc1: 0.0

C14H22N2 (±0.7 kcal/mol)

CN(C)N1CCC(Cc2ccccc2)CC1: 28.9
CN[C@@H]1C[C@H](CCc2ccccc2CN)C1: 24.6
CC(C)N1CCN(Cc2ccccc2)CC1: 18.3
CC(C)(C)N1CCN(c2ccccc2)CC1: 11.8
c1n[nH]cc1C[C@@]12CCCC[C@H]1CCCC2: 0.0